**Computed bond strengths of O=Cc1cccnc1Cc1ccccc1 (gas phase, 298.15 K, ±0.03 eV)**

| bond | radicals formed | bond dissociation enthalpy (eV) |
| --- | --- | --- |
| C-H | O=Cc1c[c]cnc1Cc1ccccc1 + hydrogen atom ([H]) | 4.927 |
| C-H | O=Cc1cccnc1Cc1cc[c]cc1 + hydrogen atom ([H]) | 4.890 |
| C-H | O=Cc1cccnc1Cc1c[c]ccc1 + hydrogen atom ([H]) | 4.882 |
| C-H | O=Cc1[c]ccnc1Cc1ccccc1 + hydrogen atom ([H]) | 4.881 |
| C-H | O=Cc1cccnc1Cc1[c]cccc1 + hydrogen atom ([H]) | 4.879 |
| C-H | O=Cc1cc[c]nc1Cc1ccccc1 + hydrogen atom ([H]) | 4.654 |
| C-C | formyl radical ([CH]=O) + [c]1cccnc1Cc1ccccc1 | 4.224 |
| C-C | [CH2]c1ncccc1C=O + phenyl radical ([c]1ccccc1) | 4.006 |
| C-H | O=[C]c1cccnc1Cc1ccccc1 + hydrogen atom ([H]) | 3.897 |
| C-C | O=Cc1[c]nccc1 + benzyl radical ([CH2]c1ccccc1) | 3.747 |
| C-H | O=Cc1cccnc1[CH]c1ccccc1 + hydrogen atom ([H]) | 3.570 |